Bond strengths, calculated (gas phase, 298.15 K, machine-learned potential, ±0.7 kcal/mol):

CN(C)c1cccc(SCc2ccccc2)c1

bond: radicals formed; bond dissociation enthalpy (kcal/mol)
- C-H: CN(C)c1cc[c]c(SCc2ccccc2)c1 + [H]; 114.4
- C-H: CN(C)c1cccc(SCc2[c]cccc2)c1 + [H]; 113.0
- C-H: CN(C)c1cccc(SCc2cc[c]cc2)c1 + [H]; 112.7
- C-H: CN(C)c1cccc(SCc2c[c]ccc2)c1 + [H]; 112.5
- C-H: CN(C)c1[c]c(SCc2ccccc2)ccc1 + [H]; 112.1
- C-H: CN(C)c1c[c]cc(SCc2ccccc2)c1 + [H]; 112.0
- C-H: CN(C)c1[c]ccc(SCc2ccccc2)c1 + [H]; 111.4
- C-C: [CH2]Sc1cccc(N(C)C)c1 + [c]1ccccc1; 97.1
- C-N: C[N]C + [c]1cccc(SCc2ccccc2)c1; 95.8
- C-H: [CH2]N(C)c1cccc(SCc2ccccc2)c1 + [H]; 89.9
- C-S: CN(C)c1c[c]ccc1 + [S]Cc1ccccc1; 89.7
- C-H: CN(C)c1cccc(S[CH]c2ccccc2)c1 + [H]; 84.8
- C-N: [CH3] + C[N]c1cccc(SCc2ccccc2)c1; 70.1
- C-S: CN(C)c1cccc([S])c1 + [CH2]c1ccccc1; 57.0

CN(C)c1cccc2c1C(NS(=O)(=O)c1cnco1)CC2

- C-H: CN(C)c1cccc2c1C(NS(=O)(=O)c1[c]nco1)CC2 + [H]; 120.6
- C-H: CN(C)c1cccc2c1C(NS(=O)(=O)c1cn[c]o1)CC2 + [H]; 119.2
- C-H: CN(C)c1cc[c]c2c1C(NS(=O)(=O)c1cnco1)CC2 + [H]; 113.5
- C-H: CN(C)c1c[c]cc2c1C(NS(=O)(=O)c1cnco1)CC2 + [H]; 112.5
- C-H: CN(C)c1[c]ccc2c1C(NS(=O)(=O)c1cnco1)CC2 + [H]; 112.4
- N-H: CN(C)c1cccc2c1C([N]S(=O)(=O)c1cnco1)CC2 + [H]; 106.1
- C-H: CN(C)c1cccc2c1C(NS(=O)(=O)c1cnco1)[CH]C2 + [H]; 99.5
- C-N: C[N]C + O=S(=O)(NC1CCc2ccc[c]c21)c1cnco1; 97.5
- C-H: [CH2]N(C)c1cccc2c1C(NS(=O)(=O)c1cnco1)CC2 + [H]; 93.6
- C-S: CN(C)c1cccc2c1C(N[S](=O)=O)CC2 + [c]1cnco1; 89.2
- C-H: CN(C)c1cccc2c1C(NS(=O)(=O)c1cnco1)C[CH]2 + [H]; 88.3
- C-H: CN(C)c1cccc2c1[C](NS(=O)(=O)c1cnco1)CC2 + [H]; 83.0
- C-N: CN(C)c1cccc2c1[CH]CC2 + [NH]S(=O)(=O)c1cnco1; 82.6
- N-S: CN(C)c1cccc2c1C([NH])CC2 + O=[S](=O)c1cnco1; 81.2
- C-N: [CH3] + C[N]c1cccc2c1C(NS(=O)(=O)c1cnco1)CC2; 68.7

CN(C)c1cccc2cncnc12

- C-H: CN(C)c1cc[c]c2cncnc12 + [H]; 114.0
- C-H: CN(C)c1c[c]cc2cncnc12 + [H]; 112.4
- C-H: CN(C)c1[c]ccc2cncnc12 + [H]; 111.8
- C-H: CN(C)c1cccc2cn[c]nc12 + [H]; 108.4
- C-H: CN(C)c1cccc2[c]ncnc12 + [H]; 105.5
- C-N: C[N]C + [c]1cccc2cncnc12; 96.2
- C-H: [CH2]N(C)c1cccc2cncnc12 + [H]; 90.4
- C-N: [CH3] + C[N]c1cccc2cncnc12; 70.1

CN(C)c1cccc2nc(CC3CCCC3)ncc12

- C-H: CN(C)c1cc[c]c2nc(CC3CCCC3)ncc12 + [H]; 115.6
- C-H: CN(C)c1[c]ccc2nc(CC3CCCC3)ncc12 + [H]; 112.6
- C-H: CN(C)c1c[c]cc2nc(CC3CCCC3)ncc12 + [H]; 112.0
- C-H: CN(C)c1cccc2nc(CC3CCCC3)n[c]c12 + [H]; 104.0
- C-C: CN(C)c1cccc2n[c]ncc12 + [CH2]C1CCCC1; 102.4
- C-H: CN(C)c1cccc2nc(CC3[CH]CCC3)ncc12 + [H]; 96.4
- C-H: CN(C)c1cccc2nc(CC3C[CH]CC3)ncc12 + [H]; 96.0
- C-H: CN(C)c1cccc2nc(C[C]3CCCC3)ncc12 + [H]; 94.6
- C-N: C[N]C + [c]1cccc2nc(CC3CCCC3)ncc12; 94.1
- C-H: [CH2]N(C)c1cccc2nc(CC3CCCC3)ncc12 + [H]; 92.1
- C-H: CN(C)c1cccc2nc([CH]C3CCCC3)ncc12 + [H]; 88.3
- C-C: [CH2]c1ncc2c(N(C)C)cccc2n1 + [CH]1CCCC1; 76.6
- C-N: [CH3] + C[N]c1cccc2nc(CC3CCCC3)ncc12; 66.8